# Bond strengths (calculated, gas phase, 298.15 K, machine-learned potential, ±2 kJ/mol)

## CN(C)C(=O)C(=O)Cc1ccccc1

bond: radicals formed | bond dissociation enthalpy (kJ/mol)
C-H: CN(C)C(=O)C(=O)Cc1cc[c]cc1 + [H] (hydrogen atom) | 472.5
C-H: CN(C)C(=O)C(=O)Cc1[c]cccc1 + [H] (hydrogen atom) | 472.4
C-H: CN(C)C(=O)C(=O)Cc1c[c]ccc1 + [H] (hydrogen atom) | 471.5
C-C: [CH2]C(=O)C(=O)N(C)C + [c]1ccccc1 (phenyl radical) | 407.1
C-H: [CH2]N(C)C(=O)C(=O)Cc1ccccc1 + [H] (hydrogen atom) | 389.1
C-N: [CH3] (methyl radical) + C[N]C(=O)C(=O)Cc1ccccc1 | 386.3
C-N: C[N]C + O=[C]C(=O)Cc1ccccc1 | 383.3
C-H: CN(C)C(=O)C(=O)[CH]c1ccccc1 + [H] (hydrogen atom) | 351.6
C-C: CN(C)[C]=O + O=[C]Cc1ccccc1 | 322.0
C-C: CN(C)C(=O)[C]=O + [CH2]c1ccccc1 (benzyl radical) | 304.6

## O=C(O)OCc1ccc(F)cc1

C-F: O=C(O)OCc1cc[c]cc1 + [F] (fluorine atom) | 530.1
C-H: O=C(O)OCc1c[c]c(F)cc1 + [H] (hydrogen atom) | 482.7
C-H: O=C(O)OCc1[c]cc(F)cc1 + [H] (hydrogen atom) | 473.9
C-O: O=[C]OCc1ccc(F)cc1 + [OH] (hydroxyl radical) | 467.3
O-H: [O]C(=O)OCc1ccc(F)cc1 + [H] (hydrogen atom) | 461.9
C-C: [CH2]OC(=O)O + Fc1cc[c]cc1 | 433.0
C-O: O=[C]O + [O]Cc1ccc(F)cc1 | 427.1
C-H: O=C(O)O[CH]c1ccc(F)cc1 + [H] (hydrogen atom) | 365.8
C-O: [O]C(=O)O + [CH2]c1ccc(F)cc1 | 323.9

## CC(=O)COC(=O)CO

O-H: CC(=O)COC(=O)C[O] + [H] (hydrogen atom) | 458.2
C-O: CC(=O)C[O] + O=[C]CO | 420.6
C-H: [CH2]C(=O)COC(=O)CO + [H] (hydrogen atom) | 406.4
C-C: CC(=O)CO[C]=O + [CH2]O | 386.2
C-H: CC(=O)[CH]OC(=O)CO + [H] (hydrogen atom) | 384.7
C-O: [CH2]C(=O)OCC(C)=O + [OH] (hydroxyl radical) | 380.0
C-C: [CH3] (methyl radical) + O=[C]COC(=O)CO | 359.7
C-O: [CH2]C(C)=O + [O]C(=O)CO | 355.9
C-H: CC(=O)COC(=O)[CH]O + [H] (hydrogen atom) | 354.9
C-C: C[C]=O (acetyl radical) + [CH2]OC(=O)CO | 343.2

## OBCCl

B-O: [OH] (hydroxyl radical) + [BH]CCl | 645.3
O-H: [O]BCCl + [H] (hydrogen atom) | 451.8
B-H: O[B]CCl + [H] (hydrogen atom) | 440.6
C-B: [BH]O + [CH2]Cl | 430.0
C-H: OB[CH]Cl + [H] (hydrogen atom) | 381.7
C-Cl: [CH2]BO + [Cl] (chlorine atom) | 335.0